Calculated reaction energies (gas phase, 298.15 K, ±0.7 kcal/mol)

reaction                                                                                           type                                                ΔH (kcal/mol)
CC(=O)NN1CCOC(C(C)=O)C1 + hydroxylamine (NO) -> CC(=O)NN1CCOC(C(C)=NO)C1 + water (O)               oxime formation                                     -11.3
CC(=O)NN1CCOC(C(C)=O)C1 + water (O) -> CC(=O)C1CN(N)CCO1 + acetic acid (CC(=O)O)                   hydrolysis of the C(=O)-N bond                      2.8
CC(=O)NN1CCOC(C(C)=O)C1 + chlorine (ClCl) -> CC(=O)NN1CCOC(Cl)(C(C)=O)C1 + hydrogen chloride (Cl)  chlorination of a saturated carbon                  -32.3
CC(=O)NN1CCOC(C(C)=O)C1 + methanol (CO) -> COC(C)(O)C1CN(NC(C)=O)CCO1                              addition of methanol to the carbonyl group          -10.8
CC(=O)NN1CCOC(C(C)=O)C1 + hydrogen cyanide (C#N) -> CC(=O)NN1CCOC(C(C)(O)C#N)C1                    addition of hydrogen cyanide to the carbonyl group  -12.2
CC(=O)NN1CCOC(C(C)=O)C1 + hydrogen ([H][H]) -> CC(=O)NN1CCOC(C(C)O)C1                              hydrogenation of the C=O bond                       -16.1
CC(=O)NN1CCOC(C(C)=O)C1 + methylamine (CN) -> CN=C(C)C1CN(NC(C)=O)CCO1 + water (O)                 imine formation with methylamine                    -1.7
CC(=O)NN1CCOC(C(C)=O)C1 + water (O) -> CC(=O)NN1CCOC(C(C)(O)O)C1                                   hydration of the carbonyl group                     -7.1
CC(=O)NN1CCOC(C)C1 + chlorine (ClCl) -> CC(=O)NN1CC(C)OCC1Cl + hydrogen chloride (Cl)              chlorination of a saturated carbon                  -30.9
CC(=O)NN1CCOC(C)C1 + methane (C) -> ethane (CC) + CC1CN(NC=O)CCO1                                  exchange of groups with methane                     8.7
CC(=O)NN1CCOC(C)C1 + water (O) -> acetic acid (CC(=O)O) + CC1CN(N)CCO1                             hydrolysis of the C(=O)-N bond                      3.7
CC(=O)NN1CCOC(C)C1 + chlorine (ClCl) -> CC(=O)NN1CCOC(CCl)C1 + hydrogen chloride (Cl)              chlorination of a saturated carbon                  -26.9
CC(=O)NN1CCOC(CN)C1 + water (O) -> acetic acid (CC(=O)O) + NCC1CN(N)CCO1                           hydrolysis of the C(=O)-N bond                      3.6
CC(=O)NN1CCOC(CN)C1 + chlorine (ClCl) -> CC(=O)NN1CCOC(CN)C1Cl + hydrogen chloride (Cl)            chlorination of a saturated carbon                  -33.0
CC(=O)NN1CCOC(CN)C1 + methane (C) -> CC(=O)NN1CCOC(C)C1 + methylamine (CN)                         exchange of groups with methane                     4.7
CC(=O)NN1CCOC(CN)C1 + chlorine (ClCl) -> CC(=O)NN1CCOC(Cl)(CN)C1 + hydrogen chloride (Cl)          chlorination of a saturated carbon                  -34.2
CC(=O)NN1CCOC(Cl)C1 + water (O) -> CC(=O)NN1CCOC(O)C1 + hydrogen chloride (Cl)                     exchange of chlorine for hydroxyl                   0.4
CC(=O)NN1CCOC(Cl)C1 -> CC(=O)NN1C=COCC1 + hydrogen chloride (Cl)                                   loss of hydrogen chloride                           13.7
CC(=O)NN1CCOC(Cl)C1 + chlorine (ClCl) -> CC(=O)NN1CCOC(Cl)(Cl)C1 + hydrogen chloride (Cl)          chlorination of a saturated carbon                  -27.4
CC(=O)NN1CCOC(Cl)C1 + water (O) -> acetic acid (CC(=O)O) + NN1CCOC(Cl)C1                           hydrolysis of the C(=O)-N bond                      3.3
CC(=O)NN1CCOC(Cl)C1 + methane (C) -> ethane (CC) + O=CNN1CCOC(Cl)C1                                exchange of groups with methane                     9.0
CC(=O)NN1CCOC(Cl)C1 + chlorine (ClCl) -> CC(=O)NN1CCOC(Cl)C1Cl + hydrogen chloride (Cl)            chlorination of a saturated carbon                  -33.1